## Calculated reaction energies (isolated molecules, 298.15 K, from a machine-learned potential, ±0.9 kcal/mol)

| reaction | type | heat of reaction (kcal/mol) |
| --- | --- | --- |
| O=C(O)c1cc2ccc(C(F)(F)F)cc2o1 + methylamine, CN → CNC(=O)c1cc2ccc(C(F)(F)F)cc2o1 + water, O | condensation of the acid with methylamine | -10.1 |
| O=C(O)c1cc2ccc(C(F)(F)F)cc2o1 + chlorine, ClCl → O=C(O)c1oc2cc(C(F)(F)F)ccc2c1Cl + hydrogen chloride, Cl | chlorination of the aromatic ring | -24.6 |
| O=C(O)c1cc2ccc(C(F)(F)F)cc2o1 + nitric acid, O[N+](=O)[O-] → O=C(O)c1cc2c([N+](=O)[O-])cc(C(F)(F)F)cc2o1 + water, O | nitration of the aromatic ring with nitric acid | -27.5 |
| O=C(O)c1cc2ccc(C(F)(F)F)cc2o1 + chlorine, ClCl → O=C(O)c1cc2c(Cl)cc(C(F)(F)F)cc2o1 + hydrogen chloride, Cl | chlorination of the aromatic ring | -28.4 |
| O=C(O)c1cc2ccc(C(F)(F)F)cc2o1 + methanol, CO → COC(=O)c1cc2ccc(C(F)(F)F)cc2o1 + water, O | esterification with methanol | -5.4 |
| O=C(O)c1cc2ccc(C(F)(F)F)cc2o1 + methane, C → Cc1cc2ccc(C(F)(F)F)cc2o1 + formic acid, O=CO | exchange of groups with methane | 3.5 |
| O=C(O)c1cc2ccc(C(F)(F)F)cc2o1 + nitric acid, O[N+](=O)[O-] → O=C(O)c1cc2cc([N+](=O)[O-])c(C(F)(F)F)cc2o1 + water, O | nitration of the aromatic ring with nitric acid | -21.1 |
| O=C(O)c1cc2ccc(C(F)(F)F)cc2o1 → FC(F)(F)c1ccc2ccoc2c1 + carbon dioxide, O=C=O | loss of carbon dioxide | -6.7 |
| O=C(O)c1cc2ccc(Cl)cc2o1 + nitric acid, O[N+](=O)[O-] → O=C(O)c1cc2ccc(Cl)c([N+](=O)[O-])c2o1 + water, O | nitration of the aromatic ring with nitric acid | -18.7 |
| O=C(O)c1cc2ccc(Cl)cc2o1 → Clc1ccc2ccoc2c1 + carbon dioxide, O=C=O | loss of carbon dioxide | -6.2 |
| O=C(O)c1cc2ccc(Cl)cc2o1 + chlorine, ClCl → O=C(O)c1cc2ccc(Cl)c(Cl)c2o1 + hydrogen chloride, Cl | chlorination of the aromatic ring | -25.3 |
| O=C(O)c1cc2ccc(Cl)cc2o1 + nitric acid, O[N+](=O)[O-] → O=C(O)c1oc2cc(Cl)ccc2c1[N+](=O)[O-] + water, O | nitration of the aromatic ring with nitric acid | -21.5 |
| O=C(O)c1cc2ccc(Cl)cc2o1 + chlorine, ClCl → O=C(O)c1cc2cc(Cl)c(Cl)cc2o1 + hydrogen chloride, Cl | chlorination of the aromatic ring | -26.1 |
| O=C(O)c1cc2ccc(Cl)cc2o1 + methylamine, CN → CNC(=O)c1cc2ccc(Cl)cc2o1 + water, O | condensation of the acid with methylamine | -9.9 |
| O=C(O)c1cc2ccc(Cl)cc2o1 + methanol, CO → COC(=O)c1cc2ccc(Cl)cc2o1 + water, O | esterification with methanol | -5.3 |
| O=C(O)c1cc2ccc(Cl)cc2o1 + methane, C → Cc1cc2ccc(Cl)cc2o1 + formic acid, O=CO | exchange of groups with methane | 4.2 |